One bond to hydrogen stretched or pressed: calculated positions (Å) and forces (kJ/mol/Å, ±0.9); atoms in the order of the SMILES, hydrogens last

molecule                      bond     relaxed length (Å)  length (Å)  force on H, away from its neighbour (kJ/mol/Å)  energy above the relaxed shape (kJ/mol)
C#CCC/C(O)=C\c1cccs1          C3–H15   1.090               0.960       612.7                                           35.2
Nc1ccc([C@@H](C=O)CCO)cc1     C6–H18   1.094               0.963       600.4                                           34.5
N#Cc1ccc(CC(=O)OCc2cccs2)cc1  C11–H23  1.085               0.998       367.5                                           14.7
CC(=O)OCN=C=N                 N8–H14   1.010               1.212       -462.7                                          57.7

**C#CCC/C(O)=C\c1cccs1**

atom x y z Fx Fy Fz
C1 2.739 -0.979 -0.996 -9.2 -5.9 0.3
C2 1.720 -1.624 -0.966 12.9 15.3 -5.5
C3 0.478 -2.391 -0.922 -84.3 474.4 -327.7
C4 -0.703 -1.592 -0.349 -1.6 8.3 -8.9
C5 -1.071 -0.421 -1.196 -2.4 -2.3 2.8
O6 -1.458 -0.836 -2.440 -0.3 3.5 -1.1
C7 -1.083 0.871 -0.838 0.0 2.4 -1.3
C8 -0.651 1.406 0.451 -1.0 -1.4 -1.6
C9 0.470 1.132 1.192 2.8 -1.5 -1.4
C10 0.536 1.879 2.399 2.2 -0.9 2.4
C11 -0.528 2.720 2.555 -1.3 2.0 1.5
S12 -1.620 2.596 1.244 0.1 1.0 0.8
H13 3.637 -0.415 -1.031 1.4 0.8 0.1
H14 0.229 -2.722 -1.930 -1.7 8.5 -5.5
H15 0.611 -3.177 -0.388 83.6 -500.7 343.1
H16 -0.487 -1.260 0.662 1.0 0.2 1.9
H17 -1.569 -2.257 -0.315 0.0 -0.9 0.1
H18 -1.662 -0.066 -2.977 0.3 -2.4 1.1
H19 -1.460 1.591 -1.559 0.4 -0.7 0.5
H20 1.232 0.444 0.857 -1.7 1.3 0.9
H21 1.345 1.806 3.111 -1.5 0.3 -1.2
H22 -0.724 3.404 3.364 0.2 -1.1 -1.2

**Nc1ccc([C@@H](C=O)CCO)cc1**

atom x y z Fx Fy Fz
N1 0.634 4.089 0.502 0.5 0.0 0.0
C2 0.296 2.750 0.294 1.8 0.8 0.2
C3 -0.372 2.021 1.278 0.1 2.7 2.0
C4 -0.762 0.710 1.041 -0.7 -5.9 -3.8
C5 -0.500 0.088 -0.177 7.6 6.0 -12.4
C6 -0.910 -1.343 -0.442 321.3 172.0 -433.5
C7 -1.800 -1.360 -1.661 5.9 2.8 -10.5
O8 -1.554 -1.951 -2.685 -0.8 -0.1 -2.1
C9 0.273 -2.294 -0.590 8.3 1.7 -7.7
C10 1.114 -2.356 0.664 -1.3 1.0 0.2
O11 0.273 -2.793 1.730 -3.4 0.6 -4.2
C12 0.167 0.824 -1.159 -1.2 1.5 3.9
C13 0.562 2.134 -0.931 0.5 0.5 -2.1
H14 1.400 4.415 -0.062 -0.8 -0.3 0.9
H15 0.758 4.341 1.469 -0.2 -0.5 -0.6
H16 -0.590 2.487 2.231 0.0 -0.3 0.2
H17 -1.270 0.156 1.819 -1.0 -0.5 1.8
H18 -1.454 -1.632 0.298 -336.9 -178.5 463.8
H19 -2.719 -0.753 -1.570 -1.8 -0.5 0.7
H20 -0.095 -3.291 -0.831 -0.6 -0.5 0.1
H21 0.898 -1.975 -1.425 0.8 -2.5 0.4
H22 1.941 -3.054 0.519 0.8 -1.2 -0.3
H23 1.528 -1.370 0.889 0.5 0.8 -0.1
H24 0.802 -2.861 2.525 1.7 0.8 2.4
H25 0.381 0.369 -2.118 -0.4 -0.6 -0.2
H26 1.072 2.689 -1.708 -0.8 -0.1 0.6

**N#Cc1ccc(CC(=O)OCc2cccs2)cc1**

atom x y z Fx Fy Fz
N1 4.512 -1.673 -1.062 6.5 -4.1 0.1
C2 3.571 -1.001 -1.117 -6.0 4.0 -0.6
C3 2.396 -0.181 -1.172 -2.7 0.5 -0.8
C4 1.215 -0.699 -1.707 0.0 2.2 1.8
C5 0.070 0.083 -1.724 2.3 -2.4 -2.0
C6 0.088 1.381 -1.213 0.8 0.9 1.4
C7 -1.195 2.170 -1.099 0.8 0.7 0.0
C8 -1.842 1.690 0.178 0.1 -1.9 -0.6
O9 -1.637 2.156 1.267 -0.4 0.8 -0.3
O10 -2.584 0.590 -0.053 3.2 5.6 0.3
C11 -2.803 -0.249 1.108 286.3 184.7 78.2
C12 -1.602 -1.103 1.324 2.4 5.2 4.2
C13 -0.482 -0.800 2.050 2.8 -1.7 -1.0
C14 0.536 -1.784 1.929 -2.0 1.2 0.6
C15 0.169 -2.814 1.110 -1.3 0.8 -0.2
S16 -1.407 -2.592 0.486 0.5 -2.2 -1.2
C17 1.275 1.892 -0.690 0.9 0.3 -0.2
C18 2.428 1.121 -0.671 0.6 -0.8 -0.5
H19 1.196 -1.709 -2.088 -0.2 0.1 -0.2
H20 -0.852 -0.325 -2.115 -0.5 0.2 0.3
H21 -1.848 1.976 -1.946 -0.2 0.1 -0.4
H22 -0.993 3.234 -1.012 0.0 -0.3 0.0
H23 -3.615 -0.786 0.886 -299.1 -196.9 -82.5
H24 -2.993 0.379 1.974 4.6 3.3 2.5
H25 -0.395 0.105 2.633 0.0 1.2 0.3
H26 1.491 -1.733 2.426 1.8 -0.2 0.3
H27 0.736 -3.692 0.853 0.2 -0.8 0.1
H28 1.291 2.892 -0.278 -0.4 -0.5 0.0
H29 3.347 1.515 -0.262 -0.6 0.0 0.4

**CC(=O)OCN=C=N**

atom x y z Fx Fy Fz
C1 -1.630 -1.256 -0.783 2.5 3.9 -1.1
C2 -0.238 -0.745 -0.579 -1.2 -0.4 -0.1
O3 0.502 -0.341 -1.436 -0.3 -0.7 -0.1
O4 0.098 -0.779 0.734 0.8 -0.9 -0.6
C5 1.402 -0.292 1.041 -4.0 1.1 3.5
N6 1.482 1.141 1.108 10.8 -8.1 7.0
C7 0.695 1.904 0.577 9.8 5.9 -34.7
N8 -0.120 2.743 0.213 4.5 178.0 -400.5
H9 -1.841 -1.315 -1.844 -0.4 0.2 -0.2
H10 -1.740 -2.231 -0.316 -0.6 -3.2 1.3
H11 -2.329 -0.576 -0.301 -0.3 0.3 -0.2
H12 1.631 -0.697 2.020 0.2 0.3 -1.3
H13 2.111 -0.651 0.298 0.1 1.3 -0.3
H14 -0.002 3.163 -0.918 -22.1 -177.7 427.6